## Dissociation curves, computed (gas phase, molecules kept rigid in the shapes that they have in contact, zero with the same shapes far apart, machine-learned potential, ±0.4 kJ/mol)

### C=CC[SiH3] and FC(F)F (fluoroform), Si···F

| distance (Å) | interaction energy (kJ/mol) |
| --- | --- |
| 3.24 | -8 |
| 3.44 | -11 |
| 3.64 | -11 |
| 3.84 | -11 |
| 4.04 | -10 |
| 4.34 | -8 |
| 4.64 | -6 |
| 5.14 | -4 |
| 5.64 | -2 |
| 6.64 | -1 |
| 7.64 | 0 |
| 9.64 | 0 |

### COC(C)=S and CNC (dimethylamine), S···C

| distance (Å) | interaction energy (kJ/mol) |
| --- | --- |
| 3.69 | -11 |
| 3.89 | -17 |
| 4.09 | -18 |
| 4.29 | -17 |
| 4.49 | -15 |
| 4.79 | -12 |
| 5.09 | -9 |
| 5.59 | -5 |
| 6.09 | -3 |
| 7.09 | -1 |
| 8.09 | -1 |
| 10.09 | 0 |